**Bonds broken and formed (computed, gas phase, 298.15 K, bond dissociation enthalpies in kcal/mol, machine-learned potential, ±0.5 kcal/mol)**

CC(=O)NC=CC=C=O + water (O) → O=C=CO + C=CNC(C)=O
Broken: C-C in CC(=O)NC=CC=C=O 107.1, O-H in water (O) 118.6
Formed: C-O in O=C=CO 87.1, C-H in C=CNC(C)=O 112.6
ΔH = 225.7 - 199.7 = 26.0 kcal/mol

OCC1CC(S)CO1 + water (O) → OC1CC(S)CO1 + methanol (CO)
Broken: C-C in OCC1CC(S)CO1 84.4, O-H in water (O) 118.6
Formed: C-O in OC1CC(S)CO1 98.4, C-H in methanol (CO) 96.0
ΔH = 203.0 - 194.4 = 8.6 kcal/mol